Enthalpies of isomers of C17H26N2OS (computed, gas phase, 298.15 K, machine-learned potential, ±0.013 eV)

isomer: enthalpy above the lowest of these (eV)
c1cncc(SC[C@H]2C[C@H]2OC[C@H]2CCCCCNC2)c1: 0.088
c1cncc(SC[C@H]2C[C@@H]2OC[C@@H]2CCCCCNC2)c1: 0.001
c1cncc(SC[C@H]2C[C@H]2OC[C@@H]2CCCCCNC2)c1: 0.087
c1cncc(SC[C@H]2C[C@@H]2OC[C@H]2CCCCCNC2)c1: 0.000